**Calculated effects of one substituent (isolated molecules, 298.15 K, ±3 kJ/mol)**

Bond dissociation enthalpy:

| substituent | molecule | product | bond dissociation enthalpy (kJ/mol) |
| --- | --- | --- | --- |
| phenyl | CC(C)(C)CNc1cccc(-c2ccccc2)c1 | CC(C)(C)CNc1[c]ccc(-c2ccccc2)c1 + [H] | 471.8 |
| acetyl | CC(=O)c1cccc(NCC(C)(C)C)c1 | CC(=O)c1cc[c]c(NCC(C)(C)C)c1 + [H] | 472.8 |
| fluoro | CC(C)(C)CNc1cccc(F)c1 | CC(C)(C)CNc1[c]ccc(F)c1 + [H] | 473.9 |
| acetoxy | CC(=O)Oc1cccc(NCC(C)(C)C)c1 | CC(=O)Oc1cc[c]c(NCC(C)(C)C)c1 + [H] | 474.6 |
| dimethylamino | CN(C)c1cccc(NCC(C)(C)C)c1 | CN(C)c1cc[c]c(NCC(C)(C)C)c1 + [H] | 474.8 |

| substituent | molecule | product | bond dissociation enthalpy (kJ/mol) |
| --- | --- | --- | --- |
| isopropyl | CC(C)c1cc2cccc(Br)c2[nH]1 | CC(C)c1[c]c2cccc(Br)c2[nH]1 + [H] | 500.5 |
| hydroxymethyl | OCc1cc2cccc(Br)c2[nH]1 | OCc1[c]c2cccc(Br)c2[nH]1 + [H] | 501.7 |
| amino | Nc1cc2cccc(Br)c2[nH]1 | Nc1[c]c2cccc(Br)c2[nH]1 + [H] | 503.7 |
| trifluoromethyl | FC(F)(F)c1cc2cccc(Br)c2[nH]1 | FC(F)(F)c1[c]c2cccc(Br)c2[nH]1 + [H] | 505.7 |
| nitro | O=[N+]([O-])c1cc2cccc(Br)c2[nH]1 | O=[N+]([O-])c1[c]c2cccc(Br)c2[nH]1 + [H] | 510.7 |

Hydrolysis of the C(=O)-O bond with O:

| substituent | molecule | product | reaction enthalpy (kJ/mol) |
| --- | --- | --- | --- |
| carboxy | Nc1cccc(C(=O)OCC(=O)O)c1 | Nc1cccc(C(=O)O)c1 + O=C(O)CO | 4.6 |
| carbamoyl | NC(=O)COC(=O)c1cccc(N)c1 | NC(=O)CO + Nc1cccc(C(=O)O)c1 | 6.4 |
| hydroxy | Nc1cccc(C(=O)OCO)c1 | Nc1cccc(C(=O)O)c1 + OCO | 14.9 |
| amino | NCOC(=O)c1cccc(N)c1 | NCO + Nc1cccc(C(=O)O)c1 | 16.5 |
| hydroxymethyl | Nc1cccc(C(=O)OCCO)c1 | Nc1cccc(C(=O)O)c1 + OCCO | 16.7 |